## Calculated enthalpies of isomers (gas phase, 298.15 K, ±0.2 kcal/mol)

### C6H10N2

{"isomer": "N#C[C@H]1CCC[C@@H]1N", "delta_h_relative_to_the_lowest_isomer_listed_kcal_per_mol": 0.3}
{"isomer": "N#C[C@H]1CCC[C@H]1N", "delta_h_relative_to_the_lowest_isomer_listed_kcal_per_mol": 0.0}

### C8H14OS2

{"isomer": "C=C[C@H](S)C[C@H](C=C)[S@@](C)=O", "delta_h_relative_to_the_lowest_isomer_listed_kcal_per_mol": 0.6}
{"isomer": "C=C[C@H](S)C[C@H](C=C)[S@](C)=O", "delta_h_relative_to_the_lowest_isomer_listed_kcal_per_mol": 0.1}
{"isomer": "C=C[C@H](S)C[C@@H](C=C)[S@@](C)=O", "delta_h_relative_to_the_lowest_isomer_listed_kcal_per_mol": 0.0}
{"isomer": "C=C[C@H](S)C[C@@H](C=C)[S@](C)=O", "delta_h_relative_to_the_lowest_isomer_listed_kcal_per_mol": 0.0}